# Electron affinities of radicals (computed, isolated molecules, 298.15 K, from a machine-learned potential, ±2 kJ/mol)

radical: anion, electron affinity (kJ/mol)
O=C([CH]Cc1ccccc1)OCO: O=C([CH-]Cc1ccccc1)OCO, 209